# Enthalpies of isomers of C12H18N2S (calculated, gas phase, 298.15 K, ±1 kJ/mol)

isomer: enthalpy above the lowest of these (kJ/mol)
CSc1c[nH]c(/N=C/C2CCCCC2)c1: 0
CSc1c[nH]c(/N=C\C2CCCCC2)c1: 8